Isomers of C10H13NO, calculated (isolated molecules, 298.15 K, ±0.2 kcal/mol)

| isomer | enthalpy above the lowest of these (kcal/mol) |
| --- | --- |
| N#CC/C=C\[C@H](C=O)C1CCC1 | 1.1 |
| N#CC/C=C/[C@H](C=O)C1CCC1 | 0.0 |